## Bond strengths (calculated, gas phase, 298.15 K, ±1.8 kJ/mol)

### C=CCC[N+](=O)[O-]

bond,radicals formed,bond dissociation enthalpy (kJ/mol)
C-H,[CH]=CCC[N+](=O)[O-] + hydrogen atom ([H]),467
C-H,C=[C]CC[N+](=O)[O-] + hydrogen atom ([H]),455
C-C,vinyl radical ([CH]=C) + [CH2]C[N+](=O)[O-],426
C-H,C=CC[CH][N+](=O)[O-] + hydrogen atom ([H]),406
C-H,C=C[CH]C[N+](=O)[O-] + hydrogen atom ([H]),363
C-C,allyl radical ([CH2]C=C) + [CH2][N+](=O)[O-],318
C-N,[CH2]CC=C + O=[N+][O-],260

### CC(C)(C)C[N+](=O)[O-]

bond,radicals formed,bond dissociation enthalpy (kJ/mol)
C-H,[CH2]C(C)(C)C[N+](=O)[O-] + hydrogen atom ([H]),430
C-H,CC(C)(C)[CH][N+](=O)[O-] + hydrogen atom ([H]),411
C-C,tert-butyl radical (C[C](C)C) + [CH2][N+](=O)[O-],369
C-C,methyl radical ([CH3]) + C[C](C)C[N+](=O)[O-],361
C-N,[CH2]C(C)(C)C + O=[N+][O-],262

### CC(C)C[N+](=O)[O-]

bond,radicals formed,bond dissociation enthalpy (kJ/mol)
C-H,[CH2]C(C)C[N+](=O)[O-] + hydrogen atom ([H]),427
C-H,CC(C)[CH][N+](=O)[O-] + hydrogen atom ([H]),407
C-H,C[C](C)C[N+](=O)[O-] + hydrogen atom ([H]),403
C-C,isopropyl radical (C[CH]C) + [CH2][N+](=O)[O-],376
C-C,methyl radical ([CH3]) + C[CH]C[N+](=O)[O-],372
C-N,[CH2]C(C)C + O=[N+][O-],263